Isomers, computed (isolated molecules, 298.15 K)

C7H16BrNOSi (±0.9 kJ/mol):

| isomer | ΔH relative to the lowest isomer listed (kJ/mol) |
| --- | --- |
| CO/C(CBr)=N/C[Si](C)(C)C | 0 |
| CO/C(CBr)=N\C[Si](C)(C)C | 11 |

C8H12O4S (±2 kJ/mol):

| isomer | ΔH relative to the lowest isomer listed (kJ/mol) |
| --- | --- |
| CC(=O)C[C@H]1C(=O)OC[C@@H]1[S@](C)=O | 15 |
| C=C[C@H](OC(=O)C[S@@](C)=O)[C@H]1CO1 | 209 |
| C=C[C@H](OC(=O)COC(C)=O)SC | 0 |

C3H5N3O3S2 (±2 kJ/mol):

| isomer | ΔH relative to the lowest isomer listed (kJ/mol) |
| --- | --- |
| CS(=O)(=O)c1snnc1NO | 162 |
| CS(=O)(=O)COc1nnns1 | 96 |
| NS(=O)(=O)CSc1ncno1 | 11 |
| NS(=O)(=O)c1snnc1CO | 0 |
| CS(=O)(=O)COc1nnsn1 | 34 |
| CS(=O)(=O)CSc1nnon1 | 181 |

C11H19N3O (±3 kJ/mol):

| isomer | ΔH relative to the lowest isomer listed (kJ/mol) |
| --- | --- |
| CO[C@H]1Cc2c(cnn2C)CN1C(C)C | 83 |
| C#CN1[C@H](NC(C)=O)CCC[C@H]1N(C)C | 141 |
| NC(=O)[C@]12CCNCC[C@]13CCN[C@@H]3C2 | 0 |

C12H15NO3 (±1.1 kJ/mol):

| isomer | ΔH relative to the lowest isomer listed (kJ/mol) |
| --- | --- |
| C/N=C(/CCC(=O)O)c1ccc(OC)cc1 | 0 |
| C/N=C(\CCC(=O)O)c1ccc(OC)cc1 | 6 |

C12H23FN2O (±1.1 kJ/mol):

| isomer | ΔH relative to the lowest isomer listed (kJ/mol) |
| --- | --- |
| CN[C@]1(CCO)[C@H](F)CC[C@H]2CCNC[C@H]21 | 8 |
| CN[C@]1(CCO)[C@H]2CNCC[C@H]2CC[C@H]1F | 20 |
| CN[C@]1(CCO)[C@@H](F)CC[C@H]2CCNC[C@@H]21 | 1 |
| CN[C@]1(CCO)[C@H]2CNCC[C@@H]2CC[C@H]1F | 0 |